Bonds broken and formed (calculated, gas phase, 298.15 K, bond dissociation enthalpies in kcal/mol, ±0.5 kcal/mol):

CC(=O)C1CC1CO + BrBr -> CC(=O)C1C(Br)C1CO + Br; broken C-H in CC(=O)C1CC1CO 108.5, Br-Br in BrBr 46.0; formed C-Br in CC(=O)C1C(Br)C1CO 77.1, H-Br in Br 87.2; ΔH 154.5 - 164.3 = -9.8 kcal/mol